# Reaction thermochemistry, calculated (gas phase, 298.15 K, ±0.03 eV)

reaction: type, ΔH (eV), ΔG (eV), log10 K
- CN(CC(C)(C)C)C(=O)CBr + ClCl (chlorine) = CN(C(=O)CBr)C(Cl)C(C)(C)C + Cl (hydrogen chloride): chlorination of a saturated carbon, -1.285, -1.247, 21.1
- CN(CC(C)(C)C)C(=O)CBr + C (methane) = CC (ethane) + CC(C)CN(C)C(=O)CBr: exchange of groups with methane, 0.194, 0.116, -2.0
- CN(CC(C)(C)C)C(=O)CBr + Cl (hydrogen chloride) = CN(CC(C)(C)C)C(=O)CCl + Br (hydrogen bromide): exchange of bromine for chlorine, 0.126, 0.116, -2.0
- CN(CC(C)(C)C)C(=O)CBr + ClCl (chlorine) = CN(CC(C)(C)C)C(=O)C(Cl)Br + Cl (hydrogen chloride): chlorination of a saturated carbon, -1.029, -0.983, 16.6